Calculated positions (Å), relaxed molecules. Atoms in no particular order

atom	x (Å)	y (Å)	z (Å)
H1	-0.010	1.865	0.189
O2	0.035	-1.347	0.021
N3	0.131	-0.109	0.650
C4	-0.053	0.846	-0.156
F5	-0.306	0.698	-1.448
H6	0.202	-1.954	0.745

Bonds of each atom but hydrogen, with their lengths:
O2: N3 1.392, H6 0.959
N3: O2 1.392, C4 1.263
C4: H1 1.077, N3 1.263, F5 1.325
F5: C4 1.325

Double bond: N3=C4

SMILES: O/N=C\F

Atoms in the order of the SMILES: O2, N3, C4, F5

---

atom	x (Å)	y (Å)	z (Å)
H1	-0.454	-2.191	-0.269
H2	-3.434	0.599	0.332
C3	1.112	-1.861	-1.707
H4	-1.211	2.285	-0.571
C5	0.106	-0.424	2.446
H6	1.005	-2.835	-2.164
O7	-1.761	-0.370	0.974
H8	-2.248	2.625	0.835
C9	0.295	-1.504	-0.640
C10	-2.377	0.553	0.086
H11	0.173	-1.508	2.389
H12	-2.253	0.227	-0.948
H13	2.696	-1.243	-3.019
H14	2.933	0.982	-1.965
H15	1.101	-0.019	2.616
C16	-0.447	0.115	1.151
C17	0.425	-0.251	-0.045
H18	1.474	1.612	-0.062
C19	2.196	0.284	-1.595
C20	2.064	-0.966	-2.188
C21	1.379	0.641	-0.526
C22	-1.629	1.874	0.349
O23	-0.592	1.517	1.256
H24	-0.554	-0.139	3.261

Bonds of each atom but hydrogen, with their lengths:
C3: H6 1.081, C9 1.390, C20 1.392
C5: H11 1.088, H15 1.088, C16 1.508, H24 1.087
O7: C10 1.421, C16 1.412
C9: H1 1.082, C3 1.390, C17 1.393
C10: H2 1.086, O7 1.421, H12 1.091, C22 1.541
C16: C5 1.508, O7 1.412, C17 1.525, O23 1.413
C17: C9 1.393, C16 1.525, C21 1.392
C19: H14 1.080, C20 1.390, C21 1.392
C20: C3 1.392, H13 1.080, C19 1.390
C21: C17 1.392, H18 1.080, C19 1.392
C22: H4 1.091, H8 1.088, C10 1.541, O23 1.423
O23: C16 1.413, C22 1.423

Aromatic bonds: C3:C9, C3:C20, C9:C17, C17:C21, C19:C20, C19:C21

SMILES: CC1(c2ccccc2)OCCO1

Atoms in the order of the SMILES: C5, C16, C17, C9, C3, C20, C19, C21, O23, C22, C10, O7

---

atom	x (Å)	y (Å)	z (Å)
C1	-3.854	2.030	-0.753
C2	4.202	-1.125	0.553
H3	2.165	-0.296	2.013
H4	1.291	-1.843	2.099
C5	1.997	-1.447	-0.626
H6	-4.042	2.759	0.033
H7	-2.604	1.525	1.610
C8	2.887	-1.844	0.538
H9	-0.505	0.290	1.988
H10	4.119	-0.024	0.468
C11	1.084	-0.823	0.145
C12	-1.831	0.782	-1.594
C13	-2.558	1.308	-0.523
C14	-0.876	0.425	0.980
H15	-4.689	1.330	-0.763
C16	-0.155	-0.100	-0.092
H17	-3.849	2.550	-1.710
C18	1.805	-1.150	1.436
H19	3.040	-2.908	0.708
C20	-2.060	1.120	0.765
O21	5.281	-1.659	0.635
H22	2.102	-1.608	-1.689
C23	-0.650	0.089	-1.387
H24	-0.101	-0.306	-2.231
H25	-2.198	0.923	-2.603

Bonds of each atom but hydrogen, with their lengths:
C1: H6 1.088, C13 1.501, H15 1.090, H17 1.089
C2: C8 1.499, H10 1.107, O21 1.207
C5: C8 1.518, C11 1.348, H22 1.080
C8: C2 1.499, C5 1.518, C18 1.568, H19 1.088
C11: C5 1.348, C16 1.454, C18 1.514
C12: C13 1.397, C23 1.385, H25 1.083
C13: C1 1.501, C12 1.397, C20 1.394
C14: H9 1.083, C16 1.395, C20 1.390
C16: C11 1.454, C14 1.395, C23 1.399
C18: H3 1.092, H4 1.088, C8 1.568, C11 1.514
C20: H7 1.084, C13 1.394, C14 1.390
O21: C2 1.207
C23: C12 1.385, C16 1.399, H24 1.082

Double bonds: C2=O21, C5=C11
Aromatic bonds: C12:C13, C12:C23, C13:C20, C14:C16, C14:C20, C16:C23

SMILES: Cc1ccc(C2=C[C@@H](C=O)C2)cc1

Atoms in the order of the SMILES: C1, C13, C20, C14, C16, C11, C5, C8, C2, O21, C18, C23, C12

---

atom	x (Å)	y (Å)	z (Å)
H1	-0.827	1.072	-1.887
C2	-1.428	1.585	0.629
O3	2.015	-0.711	-1.072
H4	1.026	1.167	1.375
C5	-0.588	0.446	0.167
N6	-2.101	2.470	0.945
H7	2.968	-0.451	1.831
H8	-3.005	0.366	-1.274
C9	-0.959	0.163	-1.295
C10	2.323	-1.117	1.257
C11	1.776	-0.383	0.070
H12	-0.274	-0.594	-1.668
C13	0.885	0.817	0.354
O14	-0.858	-0.693	0.947
H15	1.496	-1.408	1.905
H16	-2.487	-0.921	-2.133
N17	-2.316	-0.373	-1.304
H18	1.141	1.619	-0.336
H19	2.883	-1.989	0.935
H20	-1.667	-1.064	0.557

Bonds of each atom but hydrogen, with their lengths:
C2: C5 1.489, N6 1.156
O3: C11 1.212
C5: C2 1.489, C9 1.535, C13 1.530, O14 1.407
N6: C2 1.156
C9: H1 1.093, C5 1.535, H12 1.087, N17 1.459
C10: H7 1.090, C11 1.499, H15 1.090, H19 1.085
C11: O3 1.212, C10 1.499, C13 1.521
C13: H4 1.088, C5 1.530, C11 1.521, H18 1.089
O14: C5 1.407, H20 0.972
N17: H8 1.011, C9 1.459, H16 1.008

Double bond: O3=C11
Triple bond: C2#N6

SMILES: CC(=O)C[C@@](O)(C#N)CN

Atoms in the order of the SMILES: C10, C11, O3, C13, C5, O14, C2, N6, C9, N17